Calculated conformers of C=CC[C@@H](N)Cl (gas phase, atoms numbered as in the SMILES, hydrogens last, from a machine-learned potential, ±0.004 eV)

conformer: shape | ΔE (eV)
1: C1-C2-C3-C4 111°; C2-C3-C4-N5 -59°; C3-C4-N5-H13 54° | 0.000
2: C1-C2-C3-C4 -116°; C2-C3-C4-N5 174°; C3-C4-N5-H13 -180° | 0.036
3: C1-C2-C3-C4 121°; C2-C3-C4-N5 64°; C3-C4-N5-H13 60° | 0.036
4: C1-C2-C3-C4 -110°; C2-C3-C4-N5 -52°; C3-C4-N5-H13 63° | 0.065
5: C1-C2-C3-C4 -23°; C2-C3-C4-N5 -54°; C3-C4-N5-H13 56° | 0.130